Tautomeric equilibria (calculated, gas phase, 298.15 K, from a machine-learned potential, ±0.4 kcal/mol)

| tautomer A | tautomer B | ΔH (A to B) (kcal/mol) | ΔG (A to B) (kcal/mol) |
| --- | --- | --- | --- |
| C=CCOC(=O)NCC(C)(C)C | C=CCOC(O)=NCC(C)(C)C | 19.3 | 19.4 |
| C=CC(NC=CCC#N)C1CO1 | C=CC(N=CCCC#N)C1CO1 | -4.5 | -5.3 |
| CCCC(=O)CSC | CCCC(O)=CSC | 6.6 | 6.6 |
| CCCC(=O)CSC | CCC=C(O)CSC | 9.2 | 9.2 |
| CC(=S)c1ccccc1 | C=C(S)c1ccccc1 | 3.4 | 3.1 |